Bonds broken and formed, calculated (gas phase, 298.15 K, bond dissociation enthalpies in kcal/mol, from a machine-learned potential, ±0.5 kcal/mol)

C#CC=CCOCC=C + methane (C) -> 1-butene (C=CCC) + C#CC=CCO; broken C-O in C#CC=CCOCC=C 71.1, C-H in methane (C) 104.7; formed C-C in 1-butene (C=CCC) 75.0, O-H in C#CC=CCO 105.5; ΔH 175.8 - 180.5 = -4.7 kcal/mol

O=C(O)CC(=O)C=CCc1ccccc1 + hydrogen peroxide (OO) -> O=C(O)CC(=O)C=C(O)Cc1ccccc1 + water (O); broken C-H in O=C(O)CC(=O)C=CCc1ccccc1 107.8, O-O in hydrogen peroxide (OO) 50.1; formed C-O in O=C(O)CC(=O)C=C(O)Cc1ccccc1 119.5, H-O in water (O) 118.6; ΔH 157.9 - 238.1 = -80.2 kcal/mol

Nc1ncn(C=NO)n1 + chlorine (ClCl) -> ON=Cn1cnc(Cl)n1 + NCl; broken C-N in Nc1ncn(C=NO)n1 115.0, Cl-Cl in chlorine (ClCl) 57.8; formed C-Cl in ON=Cn1cnc(Cl)n1 100.2, N-Cl in NCl 61.3; ΔH 172.8 - 161.5 = 11.3 kcal/mol